Bonds broken and formed, calculated (isolated molecules, 298.15 K, bond dissociation enthalpies in kJ/mol, machine-learned potential, ±2 kJ/mol)

CC(=O)C(C)CC(C)(C)C + OO → CC(=O)C(C)O + CC(C)(C)CO: ΔH -228.1 kJ/mol
  broken: C-C in CC(=O)C(C)CC(C)(C)C 330.5, O-O in OO 209.5
  formed: C-O in CC(=O)C(C)O 370.9, C-O in CC(C)(C)CO 397.2